Bond dissociation enthalpy by substituent, calculated (gas phase, 298.15 K, ±2 kJ/mol)

| substituent | molecule | product | bond dissociation enthalpy (kJ/mol) |
| --- | --- | --- | --- |
| nitro | CN(C[N+](=O)[O-])C(=O)CCc1ccccc1 | CN(C[N+](=O)[O-])C(=O)[CH]Cc1ccccc1 + [H] | 395 |
| methoxycarbonyl | COC(=O)CN(C)C(=O)CCc1ccccc1 | COC(=O)CN(C)C(=O)[CH]Cc1ccccc1 + [H] | 396 |
| mercapto | CN(CS)C(=O)CCc1ccccc1 | CN(CS)C(=O)[CH]Cc1ccccc1 + [H] | 396 |
| chloro | CN(CCl)C(=O)CCc1ccccc1 | CN(CCl)C(=O)[CH]Cc1ccccc1 + [H] | 396 |
| carbamoyl | CN(CC(N)=O)C(=O)CCc1ccccc1 | CN(CC(N)=O)C(=O)[CH]Cc1ccccc1 + [H] | 397 |
| acetyl | CC(=O)CN(C)C(=O)CCc1ccccc1 | CC(=O)CN(C)C(=O)[CH]Cc1ccccc1 + [H] | 397 |
| dimethylamino | CN(C)CN(C)C(=O)CCc1ccccc1 | CN(C)CN(C)C(=O)[CH]Cc1ccccc1 + [H] | 397 |
| methylthio | CSCN(C)C(=O)CCc1ccccc1 | CSCN(C)C(=O)[CH]Cc1ccccc1 + [H] | 397 |
| bromo | CN(CBr)C(=O)CCc1ccccc1 | CN(CBr)C(=O)[CH]Cc1ccccc1 + [H] | 398 |
| amino | CN(CN)C(=O)CCc1ccccc1 | CN(CN)C(=O)[CH]Cc1ccccc1 + [H] | 400 |
| cyclopropyl | CN(CC1CC1)C(=O)CCc1ccccc1 | CN(CC1CC1)C(=O)[CH]Cc1ccccc1 + [H] | 401 |
| methoxy | COCN(C)C(=O)CCc1ccccc1 | COCN(C)C(=O)[CH]Cc1ccccc1 + [H] | 401 |

| substituent | molecule | product | bond dissociation enthalpy (kJ/mol) |
| --- | --- | --- | --- |
| ethynyl | C#CC(N)CF | C#C[CH]N + [CH2]F | 308 |
| aminomethyl | NCC(N)CF | N[CH]CN + [CH2]F | 354 |
| cyanomethyl | N#CCC(N)CF | N#CC[CH]N + [CH2]F | 355 |
| allyl | C=CCC(N)CF | C=CC[CH]N + [CH2]F | 356 |
| H | NCCF | [CH2]N + [CH2]F | 357 |
| 2-oxopropyl | CC(=O)CC(N)CF | CC(=O)C[CH]N + [CH2]F | 357 |

| substituent | molecule | product | bond dissociation enthalpy (kJ/mol) |
| --- | --- | --- | --- |
| H | chlorobenzene, Clc1ccccc1 | Clc1c[c]ccc1 + [H] | 472 |
| methylthio | CSc1ccccc1Cl | CSc1cc[c]cc1Cl + [H] | 473 |
| cyclopropyl | Clc1ccccc1C1CC1 | Clc1c[c]ccc1C1CC1 + [H] | 473 |
| phenyl | Clc1ccccc1-c1ccccc1 | Clc1c[c]ccc1-c1ccccc1 + [H] | 473 |
| methyl | Cc1ccccc1Cl | Cc1cc[c]cc1Cl + [H] | 473 |
| tert-butyl | CC(C)(C)c1ccccc1Cl | CC(C)(C)c1cc[c]cc1Cl + [H] | 474 |
| cyano | N#Cc1ccccc1Cl | N#Cc1cc[c]cc1Cl + [H] | 474 |
| bromo | Clc1ccccc1Br | Clc1c[c]ccc1Br + [H] | 475 |
| chloro | Clc1ccccc1Cl | Clc1c[c]ccc1Cl + [H] | 475 |
| acetamido | CC(=O)Nc1ccccc1Cl | CC(=O)Nc1cc[c]cc1Cl + [H] | 475 |
| amino | Nc1ccccc1Cl | Nc1cc[c]cc1Cl + [H] | 476 |
| hydroxy | Oc1ccccc1Cl | Oc1cc[c]cc1Cl + [H] | 476 |